# Electron affinities of radicals (computed, isolated molecules, 298.15 K, ±2 kJ/mol)

radical: anion, electron affinity (kJ/mol)
[CH2]C(=O)NC1CCCC(OC(C)=O)N1: [CH2-]C(=O)NC1CCCC(OC(C)=O)N1, 170.9
c1ccc(CC[N]c2ccccc2)cc1: c1ccc(CC[N-]c2ccccc2)cc1, 173.7
[CH2]C(=O)OC1CCCC(NC(C)=O)N1: [CH2-]C(=O)OC1CCCC(NC(C)=O)N1, 220.3
CC(=O)[N]C1CCCC(OC(C)=O)N1: CC(=O)[N-]C1CCCC(OC(C)=O)N1, 285.7
C=Cc1cncc(C([O])=O)c1: C=Cc1cncc(C(=O)[O-])c1, 375.9